# Bond dissociation enthalpies, computed (isolated molecules, 298.15 K, ±0.02 eV)

## CCOS(C)(=O)=O

bond: radicals formed, bond dissociation enthalpy (eV)
- C-S: CCO[S](=O)=O + [CH3], 3.395
- O-S: CC[O] + C[S](=O)=O, 3.539
- C-O: [CH2]C + CS([O])(=O)=O, 3.829
- C-C: [CH3] + [CH2]OS(C)(=O)=O, 3.965
- C-H: C[CH]OS(C)(=O)=O + [H], 4.255
- C-H: [CH2]COS(C)(=O)=O + [H], 4.473
- C-H: [CH2]S(=O)(=O)OCC + [H], 4.564

## CC(C)(CO)C(=O)O

- C-C: C[C](C)C(=O)O + [CH2]O, 3.413
- C-C: [CH3] + C[C](CO)C(=O)O, 3.574
- C-C: C[C](C)CO + O=[C]O, 3.987
- C-H: CC(C)([CH]O)C(=O)O + [H], 4.144
- C-O: [CH2]C(C)(C)C(=O)O + [OH], 4.213
- C-H: [CH2]C(C)(CO)C(=O)O + [H], 4.444
- O-H: CC(C)(C[O])C(=O)O + [H], 4.636
- C-O: CC(C)([C]=O)CO + [OH], 4.741
- O-H: CC(C)(CO)C([O])=O + [H], 4.786

## C=CN(C)CC1CCC1

- C-N: C=C[N]CC1CCC1 + [CH3], 2.987
- C-N: C=C[N]C + [CH2]C1CCC1, 3.000
- C-C: [CH2]N(C)C=C + [CH]1CCC1, 3.511
- C-H: C=CN(C)[CH]C1CCC1 + [H], 3.898
- C-H: [CH2]N(C=C)CC1CCC1 + [H], 3.948
- C-N: [CH]=C + C[N]CC1CCC1, 4.139
- C-H: C=CN(C)C[C]1CCC1 + [H], 4.274
- C-H: C=CN(C)CC1[CH]CC1 + [H], 4.341
- C-H: C=CN(C)CC1C[CH]C1 + [H], 4.342
- C-H: C=[C]N(C)CC1CCC1 + [H], 4.633
- C-H: [CH]=CN(C)CC1CCC1 + [H], 4.893